**Conformers of CS[C@H]1C[C@@H](F)CN1C#C[C@H]1C[C@@H]1C(N)=O, calculated (gas phase, atoms numbered as in the SMILES, hydrogens last, machine-learned potential, ±0.1 kcal/mol)**

conformer	shape	energy above the lowest (kcal/mol)
1	C1-S2-C3-C4 -61°; C12-C13-C14-N15 150°; C13-C14-N15-H30 12°	0.00
2	C1-S2-C3-C4 158°; C12-C13-C14-N15 149°; C13-C14-N15-H30 -9°	1.00
3	C1-S2-C3-C4 -179°; C12-C13-C14-N15 150°; C13-C14-N15-H30 -178°	1.71
4	C1-S2-C3-C4 80°; C12-C13-C14-N15 151°; C13-C14-N15-H30 9°	3.27
5	C1-S2-C3-C4 -62°; C12-C13-C14-N15 -34°; C13-C14-N15-H30 174°	3.88